Calculated electron affinities of radicals (isolated molecules, 298.15 K, from a machine-learned potential, ±0.6 kcal/mol)

radical,anion,electron affinity (kcal/mol)
[CH2]C(=O)OCOc1cccc(Cl)c1,[CH2-]C(=O)OCOc1cccc(Cl)c1,54.3
[CH2]C(=O)OCOc1cccc(N)c1,[CH2-]C(=O)OCOc1cccc(N)c1,51.9
CC(=O)OCOc1cccc([NH])c1,CC(=O)OCOc1cccc([NH-])c1,41.7
[CH2]C(=O)OCOc1cccc(O)c1,[CH2-]C(=O)OCOc1cccc(O)c1,54.7
CC(=O)OCOc1cccc([O])c1,CC(=O)OCOc1cccc([O-])c1,56.1
[CH2]C(=O)OCOc1cccc(S)c1,[CH2-]C(=O)OCOc1cccc(S)c1,54.8
CC(=O)OCOc1cccc([S])c1,CC(=O)OCOc1cccc([S-])c1,57.9